## Bond dissociation enthalpies, computed (isolated molecules, 298.15 K, some bonds left out, machine-learned potential, ±3 kJ/mol)

### CC(=O)OCCCOC(=O)CC(C)c1cn[nH]n1

bond: radicals formed; bond dissociation enthalpy (kJ/mol)
C-C: [CH3] + CC(CC(=O)OCCCO[C]=O)c1cn[nH]n1; 402
C-O: C[C]=O + CC(CC(=O)OCCC[O])c1cn[nH]n1; 433
C-O: CC([O])=O + [CH2]CCOC(=O)CC(C)c1cn[nH]n1; 398
C-C: [CH2]OC(C)=O + [CH2]COC(=O)CC(C)c1cn[nH]n1; 403
C-C: [CH2]COC(C)=O + [CH2]OC(=O)CC(C)c1cn[nH]n1; 405
C-O: [CH2]CCOC(C)=O + CC(CC([O])=O)c1cn[nH]n1; 403
C-O: CC(=O)OCCC[O] + CC(C[C]=O)c1cn[nH]n1; 446
C-C: CC(=O)OCCCO[C]=O + [CH2]C(C)c1cn[nH]n1; 420
C-C: [CH2]C(=O)OCCCOC(C)=O + C[CH]c1cn[nH]n1; 341
C-C: CC(=O)OCCCOC(=O)C[CH]c1cn[nH]n1 + [CH3]; 338
C-C: C[CH]CC(=O)OCCCOC(C)=O + [c]1cn[nH]n1; 488
C-H: [CH2]C(=O)OCCCOC(=O)CC(C)c1cn[nH]n1 + [H]; 413
C-H: CC(=O)O[CH]CCOC(=O)CC(C)c1cn[nH]n1 + [H]; 414
C-H: CC(=O)OC[CH]COC(=O)CC(C)c1cn[nH]n1 + [H]; 424
C-H: CC(=O)OCC[CH]OC(=O)CC(C)c1cn[nH]n1 + [H]; 413
C-H: CC(=O)OCCCOC(=O)[CH]C(C)c1cn[nH]n1 + [H]; 404
C-H: C[C](CC(=O)OCCCOC(C)=O)c1cn[nH]n1 + [H]; 372
C-H: [CH2]C(CC(=O)OCCCOC(C)=O)c1cn[nH]n1 + [H]; 427
C-H: CC(=O)OCCCOC(=O)CC(C)c1[c]n[nH]n1 + [H]; 498
N-H: CC(=O)OCCCOC(=O)CC(C)C1=N[N]N=C1 + [H]; 471

### CC(=O)OCc1cnccc1CCNc1ccn(C=O)c1

C-C: [CH3] + O=[C]OCc1cnccc1CCNc1ccn(C=O)c1; 397
C-O: C[C]=O + [O]Cc1cnccc1CCNc1ccn(C=O)c1; 420
C-O: CC([O])=O + [CH2]c1cnccc1CCNc1ccn(C=O)c1; 320
C-C: [CH2]OC(C)=O + O=Cn1ccc(NCCc2[c]cncc2)c1; 428
C-C: CC(=O)OCc1[c]ccnc1 + [CH2]CNc1ccn(C=O)c1; 440
C-C: [CH2]c1ccncc1COC(C)=O + [CH2]Nc1ccn(C=O)c1; 301
C-N: [CH2]Cc1ccncc1COC(C)=O + [NH]c1ccn(C=O)c1; 305
C-N: CC(=O)OCc1cnccc1CC[NH] + O=Cn1c[c]cc1; 445
C-N: CC(=O)OCc1cnccc1CCNC1=C[N]C=C1 + [CH]=O; 320
C-H: [CH2]C(=O)OCc1cnccc1CCNc1ccn(C=O)c1 + [H]; 413
C-H: CC(=O)O[CH]c1cnccc1CCNc1ccn(C=O)c1 + [H]; 358
C-H: CC(=O)OCc1[c]nccc1CCNc1ccn(C=O)c1 + [H]; 448
C-H: CC(=O)OCc1cn[c]cc1CCNc1ccn(C=O)c1 + [H]; 450
C-H: CC(=O)OCc1cnc[c]c1CCNc1ccn(C=O)c1 + [H]; 472
C-H: CC(=O)OCc1cnccc1[CH]CNc1ccn(C=O)c1 + [H]; 383
C-H: CC(=O)OCc1cnccc1C[CH]Nc1ccn(C=O)c1 + [H]; 386
N-H: CC(=O)OCc1cnccc1CC[N]c1ccn(C=O)c1 + [H]; 353
C-H: CC(=O)OCc1cnccc1CCNc1[c]cn(C=O)c1 + [H]; 495
C-H: CC(=O)OCc1cnccc1CCNc1c[c]n(C=O)c1 + [H]; 504
C-H: CC(=O)OCc1cnccc1CCNc1ccn([C]=O)c1 + [H]; 402
C-H: CC(=O)OCc1cnccc1CCNc1[c]n(C=O)cc1 + [H]; 476

### CC(=O)ON(CN)C(N)(O)Cc1nnns1

C-C: [CH3] + NCN(O[C]=O)C(N)(O)Cc1nnns1; 389
C-O: C[C]=O + NCN([O])C(N)(O)Cc1nnns1; 277
N-O: CC([O])=O + NC[N]C(N)(O)Cc1nnns1; 234
C-N: CC(=O)O[N]C(N)(O)Cc1nnns1 + [CH2]N; 306
C-N: [CH2]N(OC(C)=O)C(N)(O)Cc1nnns1 + [NH2]; 360
C-N: CC(=O)O[N]CN + N[C](O)Cc1nnns1; 312
C-O: CC(=O)ON(CN)[C](N)Cc1nnns1 + [OH]; 407
C-C: [CH2]C(N)(O)N(CN)OC(C)=O + [c]1nnns1; 462
C-H: [CH2]C(=O)ON(CN)C(N)(O)Cc1nnns1 + [H]; 413
N-H: CC(=O)ON(C[NH])C(N)(O)Cc1nnns1 + [H]; 427
N-H: CC(=O)ON(CN)C([NH])(O)Cc1nnns1 + [H]; 444
O-H: CC(=O)ON(CN)C(N)([O])Cc1nnns1 + [H]; 454
C-H: CC(=O)ON(CN)C(N)(O)[CH]c1nnns1 + [H]; 375

### CC(=O)ON=Cc1ncnc(C=O)n1

C-C: [CH3] + O=[C]ON=Cc1ncnc(C=O)n1; 392
C-O: C[C]=O + [O]N=Cc1ncnc(C=O)n1; 290
N-O: CC([O])=O + [N]=Cc1ncnc(C=O)n1; 216
C-C: [CH]=NOC(C)=O + O=Cc1n[c]ncn1; 443
C-C: CC(=O)ON=Cc1n[c]ncn1 + [CH]=O; 374
C-H: [CH2]C(=O)ON=Cc1ncnc(C=O)n1 + [H]; 413
C-H: CC(=O)ON=[C]c1ncnc(C=O)n1 + [H]; 440
C-H: CC(=O)ON=Cc1n[c]nc(C=O)n1 + [H]; 456
C-H: CC(=O)ON=Cc1ncnc([C]=O)n1 + [H]; 380

### CC(=O)ONc1ccc(C(O)=Nc2cccnc2)cc1

C-C: [CH3] + O=[C]ONc1ccc(C(O)=Nc2cccnc2)cc1; 395
C-O: C[C]=O + [O]Nc1ccc(C(O)=Nc2cccnc2)cc1; 270
N-O: CC([O])=O + [NH]c1ccc(C(O)=Nc2cccnc2)cc1; 179
C-N: CC(=O)O[NH] + OC(=Nc1cccnc1)c1cc[c]cc1; 375
C-C: CC(=O)ONc1cc[c]cc1 + O[C]=Nc1cccnc1; 466
C-O: CC(=O)ONc1ccc([C]=Nc2cccnc2)cc1 + [OH]; 442
C-N: CC(=O)ONc1ccc(C(=[N])O)cc1 + [c]1cccnc1; 414
C-H: [CH2]C(=O)ONc1ccc(C(O)=Nc2cccnc2)cc1 + [H]; 413
N-H: CC(=O)O[N]c1ccc(C(O)=Nc2cccnc2)cc1 + [H]; 334
C-H: CC(=O)ONc1[c]cc(C(O)=Nc2cccnc2)cc1 + [H]; 476
C-H: CC(=O)ONc1c[c]c(C(O)=Nc2cccnc2)cc1 + [H]; 476
O-H: CC(=O)ONc1ccc(C([O])=Nc2cccnc2)cc1 + [H]; 359
C-H: CC(=O)ONc1ccc(C(O)=Nc2[c]ccnc2)cc1 + [H]; 462
C-H: CC(=O)ONc1ccc(C(O)=Nc2c[c]cnc2)cc1 + [H]; 472
C-H: CC(=O)ONc1ccc(C(O)=Nc2cc[c]nc2)cc1 + [H]; 452
C-H: CC(=O)ONc1ccc(C(O)=Nc2[c]nccc2)cc1 + [H]; 431

### CC(=O)Oc1nc[nH]c1N(C)C

C-C: [CH3] + CN(C)c1[nH]cnc1O[C]=O; 393
C-O: C[C]=O + CN(C)c1[nH]cnc1[O]; 259
C-O: CC([O])=O + CN(C)c1[c]nc[nH]1; 437
C-N: CC(=O)Oc1[c][nH]cn1 + C[N]C; 425
C-N: C[N]c1[nH]cnc1OC(C)=O + [CH3]; 259
C-H: [CH2]C(=O)Oc1nc[nH]c1N(C)C + [H]; 412
C-H: CC(=O)Oc1n[c][nH]c1N(C)C + [H]; 486
N-H: CC(=O)OC1=C(N(C)C)[N]C=N1 + [H]; 322
C-H: [CH2]N(C)c1[nH]cnc1OC(C)=O + [H]; 388

### CC(=O)Oc1nnsn1

C-C: [CH3] + O=[C]Oc1nnsn1; 400
C-O: CC([O])=O + [c]1nnsn1; 432
C-H: [CH2]C(=O)Oc1nnsn1 + [H]; 414